## Bond lengths and angles of CC(C)(C)[C@@H]1C[C@H](S)CO1, calculated (isolated molecules, atoms numbered as in the SMILES, hydrogens last)

| bond | length (Å) |
| --- | --- |
| C1-C2 | 1.527 |
| C2-C3 | 1.528 |
| C2-C4 | 1.526 |
| C2-C5 | 1.528 |
| C5-C6 | 1.546 |
| C6-C7 | 1.539 |
| C7-S8 | 1.817 |
| C7-C9 | 1.525 |
| C9-O10 | 1.414 |
| O10-C5 | 1.429 |

| angle | value (degrees) |
| --- | --- |
| C1-C2-C3 | 109.2 |
| C1-C2-C4 | 110.0 |
| C1-C2-C5 | 108.3 |
| C3-C2-C4 | 109.2 |
| C3-C2-C5 | 108.5 |
| C4-C2-C5 | 111.5 |
| C2-C5-C6 | 117.1 |
| C2-C5-O10 | 109.8 |
| C6-C5-O10 | 105.5 |
| C5-C6-C7 | 104.1 |
| C6-C7-S8 | 113.7 |
| C6-C7-C9 | 101.7 |
| S8-C7-C9 | 112.0 |
| C7-C9-O10 | 104.0 |